**Conformers of C=C[C@H](CO)OC/C=C/c1ccc(N)cc1 (computed, isolated molecules, atoms numbered as in the SMILES, hydrogens last, ±0.4 kJ/mol)**

conformer: shape | energy above the lowest (kJ/mol)
1: C1-C2-C3-C4 -115°; C2-C3-C4-O5 -178°; C3-C4-O5-H23 50°; C2-C3-O6-C7 -70°; C3-O6-C7-C8 -171°; hydrogen bond O5-H···O6 2.23 Å | 0.00
2: C1-C2-C3-C4 -124°; C2-C3-C4-O5 -63°; C3-C4-O5-H23 -53°; C2-C3-O6-C7 -71°; C3-O6-C7-C8 -79° | 3.72
3: C1-C2-C3-C4 -108°; C2-C3-C4-O5 -179°; C3-C4-O5-H23 49°; C2-C3-O6-C7 -80°; C3-O6-C7-C8 84°; hydrogen bond O5-H···O6 2.22 Å | 5.50
4: C1-C2-C3-C4 126°; C2-C3-C4-O5 -65°; C3-C4-O5-H23 -39°; C2-C3-O6-C7 -154°; C3-O6-C7-C8 69°; hydrogen bond O5-H···O6 2.28 Å | 7.15
5: C1-C2-C3-C4 -121°; C2-C3-C4-O5 -64°; C3-C4-O5-H23 -46°; C2-C3-O6-C7 -149°; C3-O6-C7-C8 71°; hydrogen bond O5-H···O6 2.25 Å | 8.07